Calculated heats of reaction (gas phase, 298.15 K, from a machine-learned potential, ±3 kJ/mol)

{"reaction": "Cc1nc(N)cs1 + 2 water, O -> Cc1nc([N+](=O)[O-])cs1 + 3 hydrogen, [H][H]", "type": "reverse of the reduction of the nitro group with hydrogen", "delta_h_kj_per_mol": 478, "delta_g_kj_per_mol": 464}
{"reaction": "O=[N+]([O-])c1csc(CCl)n1 + hydrogen chloride, Cl -> Cc1nc([N+](=O)[O-])cs1 + chlorine, ClCl", "type": "reverse of the chlorination of a saturated carbon", "delta_h_kj_per_mol": 103, "delta_g_kj_per_mol": 99}
{"reaction": "Cc1nc([N+](=O)[O-])c(Cl)s1 + hydrogen chloride, Cl -> Cc1nc([N+](=O)[O-])cs1 + chlorine, ClCl", "type": "reverse of the chlorination of the aromatic ring", "delta_h_kj_per_mol": 85, "delta_g_kj_per_mol": 83}
{"reaction": "Cc1nc([N+](=O)[O-])c([N+](=O)[O-])s1 + water, O -> Cc1nc([N+](=O)[O-])cs1 + nitric acid, O[N+](=O)[O-]", "type": "reverse of the nitration of the aromatic ring with nitric acid", "delta_h_kj_per_mol": 64, "delta_g_kj_per_mol": 59}
{"reaction": "Cc1ncc(Cl)s1 + hydrogen chloride, Cl -> Cc1nccs1 + chlorine, ClCl", "type": "reverse of the chlorination of the aromatic ring", "delta_h_kj_per_mol": 102, "delta_g_kj_per_mol": 100}
{"reaction": "Cc1ncc([N+](=O)[O-])s1 + water, O -> Cc1nccs1 + nitric acid, O[N+](=O)[O-]", "type": "reverse of the nitration of the aromatic ring with nitric acid", "delta_h_kj_per_mol": 102, "delta_g_kj_per_mol": 97}
{"reaction": "ClCc1nccs1 + hydrogen chloride, Cl -> Cc1nccs1 + chlorine, ClCl", "type": "reverse of the chlorination of a saturated carbon", "delta_h_kj_per_mol": 105, "delta_g_kj_per_mol": 102}
{"reaction": "Cc1nc(Cl)cs1 + hydrogen chloride, Cl -> Cc1nccs1 + chlorine, ClCl", "type": "reverse of the chlorination of the aromatic ring", "delta_h_kj_per_mol": 116, "delta_g_kj_per_mol": 114}
{"reaction": "Cc1nc([N+](=O)[O-])cs1 + water, O -> Cc1nccs1 + nitric acid, O[N+](=O)[O-]", "type": "reverse of the nitration of the aromatic ring with nitric acid", "delta_h_kj_per_mol": 112, "delta_g_kj_per_mol": 107}